Geometry, calculated (gas phase, Å, at the energy minimum)

**CC(=O)N/C=N/C(=O)Cc1ccncc1, C10H11N3O2**

Rotational constants (GHz): 0.895, 0.313, 0.268

26
C10H11N3O2
C -0.584 4.490 -1.270
C -0.974 3.442 -0.266
O -2.050 3.383 0.277
N 0.029 2.511 -0.003
C -0.131 1.471 0.866
N 0.806 0.616 1.026
C 0.535 -0.373 1.998
O -0.119 -0.181 2.997
C 1.174 -1.706 1.673
C 0.572 -2.281 0.419
C -0.655 -2.937 0.456
C -1.198 -3.424 -0.726
N -0.611 -3.303 -1.919
C 0.564 -2.671 -1.946
C 1.188 -2.147 -0.821
H -0.363 4.024 -2.230
H -1.406 5.187 -1.385
H 0.307 5.021 -0.938
H 0.913 2.575 -0.480
H -1.091 1.439 1.373
H 1.014 -2.368 2.520
H 2.242 -1.545 1.532
H -1.183 -3.067 1.392
H -2.150 -3.939 -0.715
H 1.032 -2.581 -2.918
H 2.139 -1.640 -0.911

**CC(=O)NCC(=O)/N=C/C(C)(C)C, C9H16N2O2**

Rotational constants (GHz): 2.106, 0.271, 0.258

29
C9H16N2O2
C -3.381 -1.400 -4.227
C -1.991 -1.134 -3.706
O -1.051 -0.892 -4.444
N -1.848 -1.177 -2.359
C -0.584 -0.893 -1.742
C -0.765 -0.775 -0.252
O -1.821 -0.981 0.303
N 0.428 -0.473 0.427
C 0.366 0.457 1.294
C 1.525 0.871 2.150
C 1.082 0.727 3.610
C 1.816 2.345 1.851
C 2.755 0.019 1.879
H -4.091 -1.640 -3.439
H -3.722 -0.518 -4.763
H -3.333 -2.223 -4.935
H -2.629 -1.332 -1.745
H -0.154 0.033 -2.130
H 0.155 -1.674 -1.937
H -0.568 1.009 1.451
H 0.189 1.320 3.812
H 0.867 -0.313 3.852
H 1.877 1.077 4.269
H 0.935 2.966 2.022
H 2.136 2.478 0.818
H 2.612 2.702 2.505
H 3.575 0.346 2.518
H 2.554 -1.032 2.081
H 3.067 0.103 0.839

**CC(=O)NCC(=O)/N=C\C(C)(C)C, C9H16N2O2**

Rotational constants (GHz): 1.055, 0.639, 0.482

29
C9H16N2O2
C -0.241 -3.402 -1.015
C -0.492 -2.412 0.093
O 0.406 -1.995 0.806
N -1.782 -2.012 0.245
C -2.131 -0.950 1.153
C -1.973 0.468 0.611
O -2.461 1.407 1.197
N -1.396 0.560 -0.644
C -0.249 0.988 -0.971
C 0.919 1.468 -0.145
C 0.730 1.335 1.360
C 2.139 0.650 -0.587
C 1.129 2.939 -0.524
H 0.420 -4.180 -0.643
H -1.154 -3.849 -1.401
H 0.270 -2.885 -1.826
H -2.438 -2.261 -0.472
H -3.164 -1.060 1.475
H -1.493 -1.027 2.031
H -0.058 1.028 -2.046
H -0.088 1.955 1.719
H 0.551 0.297 1.638
H 1.647 1.657 1.856
H 3.033 1.047 -0.106
H 2.284 0.709 -1.667
H 2.025 -0.395 -0.299
H 2.017 3.320 -0.019
H 0.274 3.544 -0.222
H 1.275 3.056 -1.598

**CC(=O)NCC(=O)/N=C/C1CCC1, C9H14N2O2**

Rotational constants (GHz): 2.847, 0.252, 0.238

27
C9H14N2O2
C -3.178 3.976 2.213
C -2.278 3.494 1.104
O -1.970 4.198 0.157
N -1.837 2.217 1.215
C -1.002 1.637 0.203
C -0.628 0.234 0.601
O -1.056 -0.307 1.595
N 0.207 -0.400 -0.337
C 1.211 -1.031 0.130
C 2.114 -1.827 -0.732
C 1.795 -1.995 -2.227
C 2.228 -3.472 -2.109
C 2.019 -3.375 -0.582
H -3.215 3.292 3.058
H -4.182 4.100 1.813
H -2.828 4.950 2.545
H -2.096 1.628 1.987
H -1.501 1.600 -0.767
H -0.092 2.222 0.050
H 1.418 -1.026 1.205
H 3.146 -1.510 -0.570
H 2.327 -1.357 -2.928
H 0.725 -1.897 -2.395
H 1.644 -4.214 -2.646
H 3.281 -3.601 -2.354
H 2.738 -3.864 0.072
H 1.010 -3.671 -0.299